## Bond strengths, computed (gas phase, 298.15 K, some bonds left out, ±0.5 kcal/mol)

### CC(C)NC(CN)C(=O)O

bond	radicals formed	bond dissociation enthalpy (kcal/mol)
C-C	methyl radical, [CH3] + C[CH]NC(CN)C(=O)O	82.7
C-N	isopropyl radical, C[CH]C + [NH]C(CN)C(=O)O	84.7
C-N	CC(C)[NH] + NC[CH]C(=O)O	80.3
C-C	CC(C)N[CH]C(=O)O + [CH2]N	65.2
C-N	[CH2]C(NC(C)C)C(=O)O + amino radical, [NH2]	88.7
C-C	CC(C)N[CH]CN + O=[C]O	85.8
C-O	CC(C)NC([C]=O)CN + hydroxyl radical, [OH]	110.3
C-H	[CH2]C(C)NC(CN)C(=O)O + hydrogen atom, [H]	102.7
C-H	C[C](C)NC(CN)C(=O)O + hydrogen atom, [H]	92.9
N-H	CC(C)[N]C(CN)C(=O)O + hydrogen atom, [H]	98.3
C-H	CC(C)N[C](CN)C(=O)O + hydrogen atom, [H]	82.6
C-H	CC(C)NC([CH]N)C(=O)O + hydrogen atom, [H]	93.0
N-H	CC(C)NC(C[NH])C(=O)O + hydrogen atom, [H]	102.1

### CCC(NC1CC1)C(=O)O

bond	radicals formed	bond dissociation enthalpy (kcal/mol)
C-C	methyl radical, [CH3] + [CH2]C(NC1CC1)C(=O)O	90.3
C-C	ethyl radical, [CH2]C + O=C(O)[CH]NC1CC1	69.3
C-N	CC[CH]C(=O)O + [NH]C1CC1	73.3
C-N	CCC([NH])C(=O)O + [CH]1CC1	94.0
C-C	CC[CH]NC1CC1 + O=[C]O	85.9
C-O	CCC([C]=O)NC1CC1 + hydroxyl radical, [OH]	108.5
C-H	[CH2]CC(NC1CC1)C(=O)O + hydrogen atom, [H]	101.4
C-H	C[CH]C(NC1CC1)C(=O)O + hydrogen atom, [H]	99.8
C-H	CC[C](NC1CC1)C(=O)O + hydrogen atom, [H]	80.1
N-H	CCC([N]C1CC1)C(=O)O + hydrogen atom, [H]	92.1
C-H	CCC(N[C]1CC1)C(=O)O + hydrogen atom, [H]	99.9
C-H	CCC(NC1[CH]C1)C(=O)O + hydrogen atom, [H]	110.1

### CCC(N[N+](=O)[O-])C(=O)O

bond	radicals formed	bond dissociation enthalpy (kcal/mol)
C-C	methyl radical, [CH3] + [CH2]C(N[N+](=O)[O-])C(=O)O	91.4
C-C	ethyl radical, [CH2]C + O=C(O)[CH]N[N+](=O)[O-]	76.4
C-N	CC[CH]C(=O)O + [NH][N+](=O)[O-]	84.0
C-C	CC[CH]N[N+](=O)[O-] + O=[C]O	85.7
C-O	CCC([C]=O)N[N+](=O)[O-] + hydroxyl radical, [OH]	110.3
C-H	[CH2]CC(N[N+](=O)[O-])C(=O)O + hydrogen atom, [H]	101.7
C-H	C[CH]C(N[N+](=O)[O-])C(=O)O + hydrogen atom, [H]	100.8
C-H	CC[C](N[N+](=O)[O-])C(=O)O + hydrogen atom, [H]	88.2
N-H	CCC([N][N+](=O)[O-])C(=O)O + hydrogen atom, [H]	104.8
O-H	CCC(N[N+](=O)[O-])C([O])=O + hydrogen atom, [H]	112.0
N-N	CCC([NH])C(=O)O + O=[N+][O-]	50.3

### CCNC(B(O)O)C(=O)O

bond	radicals formed	bond dissociation enthalpy (kcal/mol)
C-C	methyl radical, [CH3] + [CH2]NC(B(O)O)C(=O)O	87.8
C-N	ethyl radical, [CH2]C + [NH]C(B(O)O)C(=O)O	82.5
C-N	CC[NH] + O=C(O)[CH]B(O)O	79.3
C-B	CCN[CH]C(=O)O + O[B]O	87.7
B-O	CCNC([B]O)C(=O)O + hydroxyl radical, [OH]	151.1
C-C	CCN[CH]B(O)O + O=[C]O	79.8
C-O	CCNC([C]=O)B(O)O + hydroxyl radical, [OH]	112.5
C-H	[CH2]CNC(B(O)O)C(=O)O + hydrogen atom, [H]	105.4
C-H	C[CH]NC(B(O)O)C(=O)O + hydrogen atom, [H]	93.5
N-H	CC[N]C(B(O)O)C(=O)O + hydrogen atom, [H]	94.6
C-H	CCN[C](B(O)O)C(=O)O + hydrogen atom, [H]	74.4
O-H	CCNC(B([O])O)C(=O)O + hydrogen atom, [H]	117.8

### CCNC(C(C)=O)C(=O)O

bond	radicals formed	bond dissociation enthalpy (kcal/mol)
C-C	methyl radical, [CH3] + [CH2]NC(C(C)=O)C(=O)O	85.0
C-N	ethyl radical, [CH2]C + CC(=O)C([NH])C(=O)O	85.6
C-N	CC[NH] + CC(=O)[CH]C(=O)O	77.1
C-C	CCN[CH]C(=O)O + acetyl radical, C[C]=O	63.9
C-C	CCNC([C]=O)C(=O)O + methyl radical, [CH3]	89.7
C-C	CCN[CH]C(C)=O + O=[C]O	69.3
C-O	CCNC([C]=O)C(C)=O + hydroxyl radical, [OH]	112.3
C-H	[CH2]CNC(C(C)=O)C(=O)O + hydrogen atom, [H]	102.1
C-H	C[CH]NC(C(C)=O)C(=O)O + hydrogen atom, [H]	93.6
N-H	CC[N]C(C(C)=O)C(=O)O + hydrogen atom, [H]	99.9
C-H	CCN[C](C(C)=O)C(=O)O + hydrogen atom, [H]	75.2
C-H	[CH2]C(=O)C(NCC)C(=O)O + hydrogen atom, [H]	95.7

### CN(C)C(N)C(=O)O

bond	radicals formed	bond dissociation enthalpy (kcal/mol)
C-N	methyl radical, [CH3] + C[N]C(N)C(=O)O	77.9
C-N	C[N]C + N[CH]C(=O)O	61.0
C-N	CN(C)[CH]C(=O)O + amino radical, [NH2]	69.4
C-C	CN(C)[CH]N + O=[C]O	83.7
C-O	CN(C)C(N)[C]=O + hydroxyl radical, [OH]	108.3
C-H	[CH2]N(C)C(N)C(=O)O + hydrogen atom, [H]	92.9
C-H	CN(C)[C](N)C(=O)O + hydrogen atom, [H]	78.6
N-H	CN(C)C([NH])C(=O)O + hydrogen atom, [H]	99.2